# Proton affinities, calculated (isolated molecules, 298.15 K, ±0.02 eV)

## CC(C)(C)c1ccncc1C#N

| ion formed | atom | proton affinity (eV) |
| --- | --- | --- |
| CC(C)(C)c1cc[nH+]cc1C#N | N | 9.382 |
| CC(C)(C)c1ccncc1C#[NH+] | N | 8.377 |

## CC(C)(C)c1ccncc1C(N)=O

| ion formed | atom | proton affinity (eV) |
| --- | --- | --- |
| CC(C)(C)c1cc[nH+]cc1C(N)=O | N | 9.766 |
| CC(C)(C)c1ccncc1C(N)=[OH+] | O | 9.103 |

## CC(C)(C)c1ccncc1C=O

| ion formed | atom | proton affinity (eV) |
| --- | --- | --- |
| CC(C)(C)c1cc[nH+]cc1C=O | N | 9.718 |
| CC(C)(C)c1ccncc1C=[OH+] | O | 8.652 |

## CC(C)(C)c1ccncc1CN

| ion formed | atom | proton affinity (eV) |
| --- | --- | --- |
| CC(C)(C)c1cc[nH+]cc1CN | N | 10.135 |
| CC(C)(C)c1ccncc1C[NH3+] | N | 9.556 |

## CC(C)(C)c1ccncc1CO

| ion formed | atom | proton affinity (eV) |
| --- | --- | --- |
| CC(C)(C)c1cc[nH+]cc1CO | N | 10.055 |
| CC(C)(C)c1ccncc1C[OH2+] | O | 8.314 |

## CC(C)(C)c1ccncc1F

| ion formed | atom | proton affinity (eV) |
| --- | --- | --- |
| CC(C)(C)c1cc[nH+]cc1F | N | 9.658 |

## CC(C)(C)c1cnccc1-c1ccccc1

| ion formed | atom | proton affinity (eV) |
| --- | --- | --- |
| CC(C)(C)c1c[nH+]ccc1-c1ccccc1 | N | 10.044 |

## CC(C)(C)c1cnccc1C(F)(F)F

| ion formed | atom | proton affinity (eV) |
| --- | --- | --- |
| CC(C)(C)c1c[nH+]ccc1C(F)(F)F | N | 9.545 |